Enthalpies of isomers (calculated, gas phase, 298.15 K):

**C5H8F3NO (±0.8 kJ/mol)**

isomer: relative enthalpy (kJ/mol)
OCC/N=C\CC(F)(F)F: 14.0
OCC/N=C/CC(F)(F)F: 0.0

**C10H24N5OP (±1.1 kJ/mol)**

CP(C)C[C@@H]1[C@@H](NN)N[C@]2(CCO)NCN[C@H]12: 0.0
CP(C)C[C@@H]1[C@@H](NN)N[C@@]2(CCO)NCN[C@H]12: 84.0
CP(C)C[C@@H]1[C@H](NN)N[C@@]2(CCO)NCN[C@@H]12: 8.4
CP(C)C[C@@H]1[C@@H](NN)N[C@]2(CCO)NCN[C@@H]12: 80.6

**C7H14O2S (±0.8 kJ/mol)**

CCO[C@@H]1CC[C@@H](OC)S1: 0.0
CCO[C@@H]1CC[C@H](OC)S1: 6.3

**C6H8F4O (±2 kJ/mol)**

C=C(C)[C@@H](F)COC(F)(F)F: 75.3
C=C(C)C[C@@H](F)OC(F)(F)F: 49.0
F[C@@H]1CCC[C@H]1OC(F)(F)F: 9.7
C=CC[C@@H](F)COC(F)(F)F: 81.2
O=CC[C@@H](CCF)C(F)(F)F: 32.7
F[C@@H]1CC[C@@H](OC(F)(F)F)C1: 1.6
O=CC[C@@H](CF)CC(F)(F)F: 33.4
FC[C@@H]1CC[C@H]1OC(F)(F)F: 87.1
F[C@@H]1CCC[C@@H](C(F)(F)F)O1: 0.0
F[C@@H](CC1CC1)OC(F)(F)F: 83.2
CC(=O)CC[C@@H](F)C(F)(F)F: 7.6

**C7H11N5 (±0.9 kJ/mol)**

C1C[C@@H]2Cc3[nH]nnc3N[C@H]2N1: 2.8
C1C[C@@H]2Cc3[nH]nnc3N[C@@H]2N1: 0.0

**C3H4N4O3 (±0.8 kJ/mol)**

O/N=C\ONc1conn1: 0.0
O/N=C/ONc1conn1: 3.2